**Bond strengths of C=C(C)CC(C)OC(=O)CCF (computed, isolated molecules, 298.15 K, ±0.02 eV)**

bond	radicals formed	bond dissociation enthalpy (eV)
C-C	[CH2]C(=C)C + C[CH]OC(=O)CCF	3.302
C-H	[CH2]C(=C)CC(C)OC(=O)CCF + hydrogen atom ([H])	3.823
C-H	C=C(C)[CH]C(C)OC(=O)CCF + hydrogen atom ([H])	3.832
C-C	[CH2]C(=O)OC(C)CC(=C)C + [CH2]F	3.832
C-C	C=C(C)C[CH]OC(=O)CCF + methyl radical ([CH3])	3.915
C-O	C=C(C)C[CH]C + [O]C(=O)CCF	3.985
C-C	C=C(C)CC(C)O[C]=O + [CH2]CF	4.042
C-H	C=C(C)CC(C)OC(=O)[CH]CF + hydrogen atom ([H])	4.127
C-H	C=C(C)C[C](C)OC(=O)CCF + hydrogen atom ([H])	4.299
C-C	C=[C]C + [CH2]C(C)OC(=O)CCF	4.311
C-C	C=[C]CC(C)OC(=O)CCF + methyl radical ([CH3])	4.313
C-H	C=C(C)CC(C)OC(=O)C[CH]F + hydrogen atom ([H])	4.314
C-O	C=C(C)CC(C)[O] + O=[C]CCF	4.413
C-H	[CH2]C(CC(=C)C)OC(=O)CCF + hydrogen atom ([H])	4.428
C-H	[CH]=C(C)CC(C)OC(=O)CCF + hydrogen atom ([H])	4.828
C-F	[CH2]CC(=O)OC(C)CC(=C)C + fluorine atom ([F])	4.836